# Computed isomers of C5H7N3O3 (gas phase, 298.15 K, machine-learned potential, ±0.9 kJ/mol)

| isomer | relative enthalpy (kJ/mol) |
| --- | --- |
| NC(=O)[C@H]1C(=O)NC(=O)[C@@H]1N | 0 |
| NC(=O)[C@H]1C(=O)NC(=O)[C@H]1N | 6 |